Distorted molecules: calculated positions (Å) and forces (eV/Å, ±0.009); atoms in the order of the SMILES, hydrogens last

## C[Si](C)(C)[C@@H]1CC[C@@H]1CO

Energy above the relaxed shape: 0.514 eV

atom x y z Fx Fy Fz
C1 -1.783 -0.213 1.292 -0.017 0.095 0.036
Si2 0.056 -0.519 1.160 -0.169 -0.700 -0.454
C3 0.345 -2.409 1.011 4.381 3.386 6.820
C4 0.878 0.220 2.674 0.063 -0.240 0.045
C5 0.847 0.373 -0.293 0.009 0.086 0.029
C6 0.650 1.914 -0.417 0.028 -0.007 -0.007
C7 0.724 1.770 -1.952 -0.001 0.015 0.000
C8 0.443 0.257 -1.795 -0.009 0.001 0.008
C9 -1.011 -0.067 -2.052 0.001 0.011 0.017
O10 -1.349 -1.402 -1.702 -0.015 -0.002 -0.002
H11 -2.328 -0.708 0.489 0.020 -0.005 0.002
H12 -2.019 0.852 1.271 -0.026 0.011 0.003
H13 -2.151 -0.606 2.242 -0.001 0.001 -0.008
H14 0.077 -2.835 2.033 -0.048 0.225 -1.331
H15 -0.113 -2.824 0.278 -2.881 -2.806 -4.664
H16 1.477 -2.545 1.004 -1.309 -0.038 -0.424
H17 0.493 -0.230 3.591 0.013 0.018 -0.004
H18 0.700 1.296 2.734 -0.029 -0.032 -0.062
H19 1.958 0.063 2.656 -0.003 0.013 0.015
H20 1.923 0.178 -0.225 -0.006 -0.003 -0.001
H21 1.392 2.549 0.064 -0.003 0.005 -0.011
H22 -0.340 2.230 -0.088 -0.013 0.003 0.006
H23 1.730 1.956 -2.324 -0.008 -0.005 0.001
H24 0.014 2.343 -2.549 0.012 -0.011 0.005
H25 1.068 -0.408 -2.395 0.002 -0.003 -0.002
H26 -1.655 0.569 -1.442 0.002 -0.007 -0.008
H27 -1.251 0.131 -3.101 -0.002 -0.005 0.001
H28 -0.839 -1.990 -2.263 0.008 -0.005 -0.010

## COC(=O)[C@@H]1CCC[C@@H]1C(=O)N=[N+]=[N-]

Energy above the relaxed shape: 7.179 eV

atom x y z Fx Fy Fz
C1 -2.962 1.847 0.630 14.299 -1.302 7.246
O2 -2.157 0.900 -0.100 -1.195 -0.938 -2.096
C3 -0.866 0.649 0.114 0.473 -0.535 6.634
O4 -0.265 1.023 1.247 -2.528 -1.015 -5.700
C5 -0.444 -0.597 -0.713 4.047 7.362 -3.477
C6 -0.783 -1.869 -0.203 -0.875 -2.018 -2.291
C7 0.192 -2.079 0.843 -2.120 -1.792 6.790
C8 1.536 -1.630 0.709 -0.093 8.103 -2.421
C9 1.135 -0.621 -0.588 2.607 -0.150 -1.150
C10 1.961 0.704 -0.596 -0.288 0.550 1.968
O11 2.914 0.927 0.139 -0.509 -0.264 -0.935
N12 1.335 1.575 -1.464 -0.207 2.569 -1.112
N13 1.920 2.920 -1.427 -9.833 -20.965 0.045
N14 2.426 3.786 -1.387 9.650 17.674 0.585
H15 -2.105 2.621 0.679 -2.688 0.420 -0.094
H16 -3.859 1.970 0.434 -7.935 0.978 -2.775
H17 -2.761 1.480 1.840 -1.272 0.842 -3.084
H18 -0.497 -0.207 -1.847 -0.980 -1.542 2.255
H19 -0.551 -2.497 -1.042 0.191 -0.898 -0.501
H20 -1.827 -2.016 -0.091 -0.852 -0.191 1.093
H21 0.319 -3.052 1.196 -0.848 -2.353 0.199
H22 -0.227 -1.611 1.827 0.610 -0.409 -1.631
H23 1.844 -0.770 1.399 -0.137 -1.929 -0.343
H24 2.338 -2.085 0.262 1.606 -2.195 -0.195
H25 1.618 -1.072 -1.526 -1.127 -0.003 0.989

## CC(=O)Nc1cccc(/C=C\C(N)=O)c1

Energy above the relaxed shape: 0.501 eV

atom x y z Fx Fy Fz
C1 1.271 -3.072 -2.749 -0.692 -3.146 -0.542
C2 0.423 -2.841 -1.567 -1.422 0.661 2.087
O3 -0.409 -3.638 -1.122 1.132 0.713 -0.921
N4 0.655 -1.614 -0.935 0.202 -0.341 -0.694
C5 0.015 -1.051 0.183 0.450 0.525 -0.252
C6 -0.937 -1.746 0.946 1.049 2.173 0.121
C7 -1.450 -1.080 2.043 -1.154 -0.023 1.513
C8 -1.109 0.238 2.417 0.868 -2.624 -2.488
C9 -0.191 0.885 1.611 0.489 1.183 -0.293
C10 0.150 2.278 1.932 0.241 -0.091 -0.407
C11 0.388 3.257 1.060 0.320 1.203 -0.044
C12 0.265 3.196 -0.419 2.037 0.269 -1.287
N13 -0.924 2.863 -0.905 -2.967 -1.174 0.192
O14 1.205 3.468 -1.192 -0.933 -0.236 1.323
C15 0.399 0.281 0.504 -1.117 -1.793 0.105
H16 0.648 -3.441 -3.588 0.254 0.314 0.516
H17 1.938 -3.921 -2.506 -0.282 0.356 -0.080
H18 1.870 -2.300 -3.079 1.042 1.870 -0.474
H19 1.336 -1.007 -1.380 -0.283 -0.292 0.159
H20 -1.207 -2.711 0.679 -0.457 -1.435 -0.267
H21 -2.172 -1.631 2.676 0.467 0.428 -0.450
H22 -1.487 0.693 3.253 -0.957 0.936 1.828
H23 0.281 2.516 2.963 -0.013 0.078 0.675
H24 0.733 4.247 1.406 -0.206 -0.671 -0.076
H25 -1.046 2.691 -1.900 0.343 0.239 0.521
H26 -1.691 2.503 -0.290 1.372 0.644 -0.844
H27 1.096 0.786 -0.142 0.220 0.233 0.079

## O=[N+]([O-])/C=C/C=C\C=C/CCO

Energy above the relaxed shape: 0.369 eV

atom x y z Fx Fy Fz
O1 -4.694 3.448 -1.359 0.022 -0.005 -0.001
N2 -3.509 3.169 -1.209 0.009 0.020 -0.003
O3 -2.575 3.904 -1.500 -0.025 -0.013 0.005
C4 -3.234 1.866 -0.642 0.006 -0.010 -0.003
C5 -1.975 1.468 -0.425 -0.026 -0.018 0.010
C6 -1.662 0.179 0.143 -0.029 0.005 -0.001
C7 -0.414 -0.273 0.398 0.034 -0.019 0.013
C8 0.819 0.437 0.124 -0.031 -0.009 0.006
C9 2.042 0.000 0.466 0.140 0.045 -0.051
C10 2.366 -1.262 1.207 4.607 1.761 -3.531
C11 2.714 -2.414 0.280 0.145 0.023 -0.094
O12 1.526 -2.788 -0.401 -0.024 0.015 0.026
H13 -4.132 1.308 -0.436 0.011 0.006 0.000
H14 -1.186 2.158 -0.687 0.009 0.012 -0.007
H15 -2.501 -0.463 0.382 0.011 0.006 0.001
H16 -0.322 -1.266 0.817 0.002 0.006 0.002
H17 0.754 1.379 -0.404 0.001 0.007 -0.002
H18 2.890 0.608 0.170 -0.027 0.001 -0.005
H19 1.636 -1.537 1.763 -4.901 -1.831 3.694
H20 3.220 -1.083 1.862 0.078 0.028 -0.060
H21 3.489 -2.107 -0.430 -0.009 -0.024 0.007
H22 3.100 -3.251 0.869 -0.004 -0.005 -0.001
H23 1.745 -3.442 -1.066 0.002 -0.004 -0.003

## O=C(CC(F)(F)F)CP(=O)(O)O

Energy above the relaxed shape: 4.099 eV

atom x y z Fx Fy Fz
O1 -0.401 1.300 -1.547 -0.093 -2.014 3.182
C2 -0.502 0.458 -0.605 2.832 -0.293 -3.627
C3 -1.772 0.144 0.099 0.498 5.104 -0.695
C4 -2.220 -1.181 -0.110 -6.474 3.478 2.076
F5 -2.401 -1.298 -1.367 0.373 -2.938 -2.011
F6 -1.648 -1.967 0.672 1.679 -3.975 0.232
F7 -3.687 -1.177 0.449 2.913 -0.251 -1.224
C8 0.714 -0.528 -0.242 5.077 9.817 -8.594
P9 2.078 0.624 0.548 -5.718 2.863 -1.757
O10 1.515 1.236 1.764 0.222 0.146 -0.762
O11 2.487 1.534 -0.756 -3.933 -0.568 -0.188
O12 3.287 -0.161 0.820 2.337 -2.606 -4.334
H13 -1.533 0.329 1.111 -0.264 0.259 1.363
H14 -2.470 0.913 -0.330 0.247 -0.987 0.801
H15 1.281 -0.990 -1.125 -1.411 0.639 1.003
H16 0.435 -1.107 0.375 -3.417 -7.970 8.164
H17 1.527 1.706 -1.291 3.331 -0.560 1.855
H18 3.658 -0.213 1.622 1.804 -0.149 4.517

## C#C/C=C/[C@@H](CC=C)OC=C

Energy above the relaxed shape: 4.797 eV

atom x y z Fx Fy Fz
C1 0.903 -4.337 1.683 -0.855 6.459 -3.317
C2 0.783 -3.287 1.076 0.133 -0.799 0.123
C3 0.727 -2.074 0.303 -1.542 1.262 2.844
C4 -0.144 -1.056 0.713 2.685 -1.127 -2.953
C5 -0.207 0.246 -0.109 8.280 -0.745 7.984
C6 -1.232 0.243 -0.924 -8.735 13.269 3.418
C7 -1.465 1.637 -1.741 0.435 -3.271 -1.600
C8 -1.607 1.683 -3.099 0.625 -1.519 5.075
O9 -0.313 1.307 1.022 -3.350 -1.963 -3.571
C10 0.731 1.629 1.679 6.277 -1.531 -1.123
C11 2.106 1.220 1.535 -6.751 1.179 -0.124
H12 1.028 -5.195 2.072 0.717 -5.518 2.708
H13 1.599 -1.914 -0.305 -0.253 0.266 -0.724
H14 -0.815 -1.149 1.527 -0.649 -0.301 0.504
H15 0.819 0.423 -0.525 -0.907 0.006 -0.045
H16 -2.279 0.179 -0.300 2.320 0.194 -0.756
H17 -1.421 -0.400 -1.491 -1.459 -10.125 -8.646
H18 -1.373 2.526 -1.245 0.098 1.951 1.694
H19 -1.470 0.740 -3.477 -0.115 -1.643 -2.138
H20 -1.449 2.596 -3.496 -0.125 2.454 -2.024
H21 0.501 2.446 2.258 -0.157 1.766 1.627
H22 2.632 1.732 2.219 2.491 1.289 2.014
H23 2.347 0.310 1.122 0.837 -1.554 -0.969

## C=C(C)[C@@H]1CCOC1=O

Energy above the relaxed shape: 0.412 eV

atom x y z Fx Fy Fz
C1 1.405 -1.787 -0.966 -2.017 -0.566 -1.487
C2 0.978 -0.824 -0.146 -1.305 -0.681 -1.751
C3 1.806 -0.265 0.887 2.501 -0.621 2.267
C4 -0.432 -0.270 -0.317 0.413 -1.087 -0.770
C5 -0.566 1.195 -0.687 0.060 0.466 0.514
C6 -1.950 1.529 -0.127 1.644 1.409 1.099
O7 -2.060 0.731 1.043 0.118 -0.522 -0.054
C8 -1.211 -0.340 0.955 -1.264 -0.934 2.391
O9 -1.205 -1.170 1.850 0.364 1.120 -1.616
H10 2.370 -2.223 -0.914 0.740 -0.178 0.183
H11 0.713 -2.225 -1.771 1.097 0.773 1.316
H12 1.358 -0.386 1.889 -0.033 0.073 -0.388
H13 1.990 0.794 0.759 0.209 0.223 -0.085
H14 2.814 -0.837 0.963 -1.568 1.150 -0.305
H15 -0.982 -0.924 -1.057 0.496 0.680 0.662
H16 0.190 1.787 -0.165 -0.036 -0.084 0.024
H17 -0.463 1.396 -1.734 -0.048 0.015 -0.576
H18 -2.098 2.578 0.182 0.306 -0.471 -0.162
H19 -2.686 1.308 -0.820 -1.678 -0.766 -1.262

## O=Cc1ccc(O)o1

Energy above the relaxed shape: 1.014 eV

atom x y z Fx Fy Fz
O1 -0.204 2.887 0.666 -1.018 0.885 -0.572
C2 0.423 1.910 0.957 1.824 1.021 1.688
C3 0.339 0.621 0.472 -2.997 -2.453 -2.242
C4 0.925 -0.606 0.650 -1.043 2.957 -0.662
C5 0.242 -1.457 -0.216 3.914 -6.144 1.355
C6 -0.721 -0.882 -0.828 -3.730 4.318 -1.501
O7 -1.635 -1.341 -1.746 0.072 2.478 0.906
O8 -0.759 0.484 -0.389 0.011 -2.307 -1.362
H9 1.211 1.943 1.688 0.840 0.504 0.921
H10 1.784 -0.630 1.220 1.559 -1.016 1.017
H11 0.521 -2.534 -0.351 -0.441 1.265 0.080
H12 -2.204 -0.545 -1.980 1.009 -1.505 0.373